## Geometry and vibrations, computed (gas phase, Å, at the energy minimum)

### CC[C@H](C)c1cncc(F)n1, C8H11FN2

22
CC[C@H](C)c1cncc(F)n1
C 0.678 0.923 2.173
C 1.126 -0.330 1.435
C 0.020 -0.965 0.590
C 0.502 -2.265 -0.051
C -0.457 -0.015 -0.473
C -1.781 0.401 -0.568
N -2.210 1.235 -1.521
C -1.306 1.663 -2.390
C 0.016 1.238 -2.276
F 0.906 1.685 -3.160
N 0.455 0.425 -1.357
H 0.367 1.702 1.478
H -0.164 0.708 2.832
H 1.485 1.327 2.783
H 1.476 -1.077 2.150
H 1.967 -0.099 0.778
H -0.833 -1.181 1.240
H -0.291 -2.741 -0.627
H 0.836 -2.963 0.716
H 1.336 -2.061 -0.721
H -2.516 0.052 0.145
H -1.612 2.337 -3.176

Vibrational wavenumbers, cm⁻¹: 34, 76, 134, 170, 211, 225, 233, 253, 308, 400, 439, 472, 500, 556, 616, 679, 702, 774, 807, 862, 896, 949, 962, 991, 1028, 1031, 1048, 1125, 1134, 1164, 1192, 1205, 1257, 1295, 1314, 1321, 1382, 1397, 1409, 1420, 1453, 1484, 1493, 1502, 1508, 1511, 1514, 1593, 1630, 3032, 3034, 3038, 3041, 3082, 3109, 3117, 3118, 3125, 3189, 3206
Zero-point energy: 114.0 kcal/mol
Entropy at 298.15 K (vibrations below 60 cm^-1 counted as 60): 420.8 J/(mol K)
Rotational constants (GHz): 1.676, 0.751, 0.709

### CC[C@H](C)c1nnn(CS[C@H]2CCS[C@H]3CCCC[C@]3(SC)O2)n1, C16H28N4OS3

52
CC[C@H](C)c1nnn(CS[C@H]2CCS[C@H]3CCCC[C@]3(SC)O2)n1
C 0.582 2.694 3.574
C 1.907 2.583 4.315
C 2.709 1.328 3.949
C 3.997 1.242 4.761
C 2.997 1.317 2.486
N 3.902 2.127 1.888
N 3.827 1.880 0.603
N 2.910 0.943 0.463
C 2.427 0.514 -0.831
S 0.932 1.376 -1.354
C -0.282 0.423 -0.369
C -1.478 1.325 -0.090
C -2.647 0.576 0.534
S -3.764 -0.174 -0.668
C -2.793 -1.567 -1.286
C -3.716 -2.329 -2.240
C -3.044 -3.569 -2.815
C -1.732 -3.199 -3.493
C -0.822 -2.479 -2.511
C -1.434 -1.206 -1.922
S -1.705 0.090 -3.174
C -0.307 -0.117 -4.291
O -0.510 -0.872 -0.873
N 2.354 0.558 1.606
H 0.739 2.787 2.498
H 0.022 3.567 3.905
H -0.035 1.811 3.745
H 2.526 3.459 4.110
H 1.729 2.565 5.392
H 2.088 0.452 4.150
H 3.770 1.248 5.826
H 4.549 0.333 4.531
H 4.639 2.093 4.539
H 3.211 0.738 -1.548
H 2.240 -0.556 -0.791
H 0.219 0.222 0.577
H -1.116 2.084 0.607
H -1.813 1.837 -0.991
H -3.281 1.274 1.081
H -2.307 -0.183 1.240
H -2.544 -2.205 -0.433
H -4.620 -2.601 -1.695
H -4.012 -1.662 -3.051
H -2.846 -4.284 -2.012
H -3.718 -4.057 -3.520
H -1.939 -2.559 -4.353
H -1.228 -4.092 -3.866
H -0.614 -3.132 -1.659
H 0.142 -2.232 -2.954
H -0.360 -1.052 -4.844
H 0.634 -0.033 -3.754
H -0.384 0.713 -4.991

Vibrational wavenumbers, cm⁻¹: 11, 14, 28, 31, 59, 75, 83, 108, 111, 132, 140, 153, 165, 178, 196, 205, 212, 224, 226, 238, 252, 265, 274, 293, 312, 320, 335, 343, 376, 387, 410, 438, 444, 472, 475, 501, 502, 535, 561, 628, 646, 692, 703, 720, 740, 740, 773, 775, 785, 816, 822, 861, 867, 869, 894, 904, 910, 924, 961, 975, 975, 980, 990, 1021, 1029, 1040, 1042, 1048, 1057, 1070, 1089, 1095, 1108, 1127, 1135, 1136, 1147, 1154, 1176, 1194, 1200, 1230, 1236, 1251, 1252, 1285, 1293, 1300, 1308, 1310, 1321, 1321, 1337, 1345, 1351, 1366, 1369, 1378, 1380, 1382, 1388, 1395, 1397, 1414, 1418, 1425, 1433, 1456, 1462, 1476, 1482, 1483, 1487, 1492, 1492, 1499, 1503, 1504, 1506, 1508, 1510, 1552, 3024, 3027, 3031, 3035, 3037, 3040, 3040, 3043, 3044, 3046, 3047, 3051, 3078, 3082, 3084, 3088, 3093, 3095, 3101, 3103, 3105, 3112, 3116, 3121, 3128, 3139, 3146, 3169
Zero-point energy: 276.5 kcal/mol
Entropy at 298.15 K (vibrations below 60 cm^-1 counted as 60): 703.0 J/(mol K)
Rotational constants (GHz): 0.378, 0.102, 0.093

### CC[C@H](C)c1nnn(CS[C@H]2CCS[C@H]3CCCC[C@@]3(SC)O2)n1, C16H28N4OS3

52
CC[C@H](C)c1nnn(CS[C@H]2CCS[C@H]3CCCC[C@@]3(SC)O2)n1
C 0.824 2.933 -1.915
C 0.287 4.227 -1.317
C -0.184 4.114 0.144
C 0.914 3.605 1.073
C -1.410 3.270 0.236
N -2.670 3.762 0.198
N -3.475 2.728 0.259
N -2.698 1.664 0.324
C -3.218 0.314 0.396
S -2.852 -0.529 1.942
C -1.095 -0.882 1.696
C -0.457 -1.104 3.063
C 0.847 -1.870 2.918
S 2.058 -1.158 1.775
C 1.242 -0.971 0.141
C 2.355 -1.115 -0.909
C 2.817 -2.554 -1.104
C 1.644 -3.473 -1.426
C 0.574 -3.366 -0.348
C 0.080 -1.940 -0.143
S -0.714 -1.256 -1.665
C -1.980 -2.509 -1.939
O -0.898 -2.032 0.889
N -1.402 1.944 0.314
H 0.097 2.124 -1.843
H 1.735 2.608 -1.412
H 1.063 3.075 -2.968
H 1.061 4.996 -1.359
H -0.549 4.591 -1.917
H -0.488 5.112 0.464
H 1.810 4.215 0.965
H 0.593 3.647 2.113
H 1.176 2.571 0.850
H -4.297 0.396 0.306
H -2.799 -0.250 -0.435
H -0.675 -0.003 1.219
H -0.295 -0.135 3.536
H -1.128 -1.684 3.703
H 1.386 -1.882 3.865
H 0.644 -2.900 2.636
H 0.864 0.051 0.087
H 1.981 -0.715 -1.854
H 3.193 -0.483 -0.607
H 3.558 -2.589 -1.903
H 3.307 -2.902 -0.193
H 1.982 -4.507 -1.495
H 1.218 -3.204 -2.395
H 0.988 -3.695 0.608
H -0.280 -4.008 -0.559
H -2.681 -2.087 -2.655
H -1.558 -3.421 -2.353
H -2.498 -2.722 -1.006

Vibrational wavenumbers, cm⁻¹: 9, 15, 20, 40, 61, 67, 74, 84, 101, 117, 134, 152, 165, 182, 198, 207, 210, 221, 250, 259, 267, 275, 286, 289, 299, 318, 330, 348, 368, 377, 398, 420, 462, 470, 474, 500, 525, 538, 613, 658, 665, 687, 698, 720, 743, 748, 768, 778, 788, 797, 818, 857, 857, 876, 887, 913, 923, 932, 943, 976, 976, 980, 987, 1001, 1006, 1024, 1044, 1048, 1059, 1072, 1084, 1097, 1108, 1114, 1118, 1146, 1157, 1162, 1178, 1180, 1196, 1230, 1237, 1253, 1272, 1284, 1295, 1302, 1310, 1312, 1326, 1329, 1336, 1347, 1349, 1369, 1371, 1374, 1381, 1383, 1396, 1398, 1401, 1416, 1421, 1422, 1450, 1458, 1466, 1474, 1480, 1484, 1487, 1491, 1492, 1499, 1501, 1502, 1505, 1510, 1519, 1543, 3028, 3034, 3036, 3038, 3039, 3041, 3042, 3043, 3046, 3054, 3065, 3067, 3076, 3079, 3085, 3085, 3095, 3095, 3101, 3112, 3116, 3119, 3125, 3125, 3135, 3140, 3149, 3166
Zero-point energy: 276.8 kcal/mol
Entropy at 298.15 K (vibrations below 60 cm^-1 counted as 60): 704.7 J/(mol K)
Rotational constants (GHz): 0.263, 0.158, 0.142

### CC[C@H](C)c1nnn(CS[C@@H]2CCS[C@H]3CCCC[C@]3(SC)O2)n1, C16H28N4OS3

52
CC[C@H](C)c1nnn(CS[C@@H]2CCS[C@H]3CCCC[C@]3(SC)O2)n1
C -1.611 3.203 -2.988
C -2.272 3.115 -1.620
C -3.528 2.241 -1.614
C -4.222 2.285 -0.253
C -3.192 0.834 -1.977
N -3.782 0.130 -2.970
N -3.218 -1.056 -2.969
N -2.333 -1.035 -1.993
C -1.433 -2.135 -1.718
S 0.252 -1.834 -2.277
C 0.809 -0.676 -0.977
C 1.206 0.652 -1.590
C 1.758 1.637 -0.556
S 1.069 1.485 1.116
C 2.135 0.144 1.715
C 2.230 0.156 3.239
C 3.294 -0.838 3.703
C 3.061 -2.236 3.139
C 2.915 -2.201 1.622
C 1.807 -1.255 1.166
S 0.167 -1.784 1.789
C 0.188 -3.516 1.284
O 1.876 -1.274 -0.259
N -2.268 0.117 -1.344
H -2.293 3.632 -3.723
H -0.719 3.828 -2.954
H -1.317 2.218 -3.351
H -1.571 2.715 -0.883
H -2.552 4.114 -1.279
H -4.217 2.597 -2.383
H -3.549 1.921 0.522
H -5.118 1.666 -0.248
H -4.509 3.307 -0.009
H -1.446 -2.317 -0.646
H -1.816 -2.994 -2.261
H -0.047 -0.520 -0.324
H 0.309 1.061 -2.055
H 1.947 0.501 -2.378
H 1.554 2.660 -0.870
H 2.838 1.535 -0.458
H 3.128 0.372 1.314
H 1.262 -0.093 3.676
H 2.487 1.164 3.564
H 4.274 -0.479 3.372
H 3.320 -0.870 4.793
H 3.891 -2.890 3.406
H 2.158 -2.661 3.581
H 3.839 -1.839 1.163
H 2.735 -3.193 1.212
H 0.521 -3.603 0.251
H -0.837 -3.871 1.365
H 0.819 -4.119 1.934

Vibrational wavenumbers, cm⁻¹: 14, 20, 23, 37, 54, 67, 89, 100, 103, 122, 150, 154, 163, 170, 201, 208, 219, 230, 232, 241, 247, 263, 284, 293, 300, 320, 332, 354, 381, 388, 400, 422, 463, 484, 484, 491, 502, 535, 552, 617, 637, 701, 704, 738, 742, 745, 772, 778, 793, 817, 819, 840, 862, 873, 896, 912, 922, 932, 967, 977, 978, 984, 993, 1008, 1021, 1037, 1048, 1052, 1066, 1077, 1087, 1100, 1116, 1126, 1133, 1140, 1149, 1163, 1168, 1191, 1202, 1225, 1230, 1247, 1262, 1272, 1288, 1296, 1307, 1317, 1318, 1327, 1329, 1337, 1351, 1363, 1372, 1372, 1375, 1382, 1384, 1386, 1393, 1401, 1412, 1419, 1450, 1458, 1461, 1479, 1480, 1487, 1490, 1492, 1494, 1502, 1503, 1504, 1506, 1511, 1512, 1542, 3015, 3022, 3028, 3034, 3037, 3037, 3038, 3042, 3042, 3050, 3057, 3057, 3074, 3081, 3089, 3091, 3095, 3100, 3107, 3108, 3111, 3112, 3117, 3119, 3121, 3131, 3137, 3168
Zero-point energy: 276.5 kcal/mol
Entropy at 298.15 K (vibrations below 60 cm^-1 counted as 60): 702.6 J/(mol K)
Rotational constants (GHz): 0.328, 0.134, 0.118

### CC[C@H](C)c1nnns1, C5H9N3S

18
CC[C@H](C)c1nnns1
C -1.956 -0.029 0.881
C -1.238 0.227 -0.435
C 0.229 0.630 -0.257
C 0.879 0.971 -1.596
C 0.998 -0.443 0.447
N 1.555 -0.282 1.622
N 2.188 -1.410 2.037
N 2.136 -2.406 1.244
S 1.263 -2.017 -0.144
H -2.998 -0.294 0.709
H -1.491 -0.843 1.437
H -1.932 0.858 1.513
H -1.285 -0.661 -1.072
H -1.737 1.028 -0.983
H 0.278 1.499 0.402
H 0.834 0.119 -2.275
H 1.924 1.251 -1.468
H 0.353 1.802 -2.062

Vibrational wavenumbers, cm⁻¹: 21, 85, 143, 179, 228, 237, 255, 333, 418, 468, 567, 619, 636, 684, 720, 805, 859, 929, 976, 1016, 1033, 1045, 1076, 1130, 1191, 1248, 1287, 1294, 1326, 1350, 1382, 1417, 1426, 1472, 1491, 1506, 1508, 1509, 1514, 3025, 3037, 3042, 3062, 3076, 3115, 3117, 3125, 3129
Zero-point energy: 90.2 kcal/mol
Entropy at 298.15 K (vibrations below 60 cm^-1 counted as 60): 397.4 J/(mol K)
Rotational constants (GHz): 2.236, 1.059, 0.960

### CC[C@H](C)n1nc2ccc(/N=C/C(=O)c3nnco3)cc2n1, C14H14N6O2

36
CC[C@H](C)n1nc2ccc(/N=C/C(=O)c3nnco3)cc2n1
C 2.310 -4.060 1.397
C 0.964 -4.446 0.805
C -0.210 -3.772 1.503
C -1.550 -4.162 0.906
N -0.049 -2.317 1.442
N 0.111 -1.600 2.540
C 0.237 -0.345 2.059
C 0.454 0.876 2.733
C 0.564 1.999 1.959
C 0.425 1.952 0.537
N 0.560 3.188 -0.127
C -0.180 3.411 -1.138
C -0.011 4.703 -1.877
O 0.729 5.596 -1.546
C -0.855 4.826 -3.094
N -1.674 3.944 -3.571
N -2.226 4.512 -4.719
C -1.684 5.678 -4.816
O -0.806 5.956 -3.832
C 0.230 0.766 -0.137
C 0.144 -0.397 0.652
N -0.035 -1.684 0.284
H 2.487 -2.989 1.302
H 2.360 -4.313 2.456
H 3.120 -4.578 0.887
H 0.926 -4.191 -0.255
H 0.810 -5.524 0.883
H -0.185 -3.989 2.570
H -1.585 -3.888 -0.147
H -1.688 -5.238 0.994
H -2.366 -3.663 1.425
H 0.544 0.913 3.808
H 0.751 2.965 2.404
H -0.946 2.725 -1.500
H -1.853 6.423 -5.571
H 0.180 0.722 -1.215

Vibrational wavenumbers, cm⁻¹: 13, 28, 35, 39, 52, 78, 108, 128, 136, 174, 189, 199, 216, 228, 237, 247, 256, 304, 337, 393, 399, 443, 460, 482, 496, 532, 548, 612, 631, 654, 667, 671, 709, 762, 778, 781, 812, 834, 843, 872, 876, 888, 912, 965, 970, 979, 980, 984, 989, 1010, 1016, 1024, 1048, 1053, 1124, 1145, 1149, 1149, 1186, 1200, 1258, 1260, 1273, 1296, 1317, 1329, 1341, 1352, 1369, 1397, 1413, 1415, 1424, 1432, 1441, 1485, 1492, 1499, 1507, 1511, 1512, 1522, 1545, 1557, 1604, 1650, 1672, 1763, 3041, 3048, 3051, 3086, 3091, 3101, 3119, 3125, 3133, 3141, 3202, 3205, 3218, 3300
Zero-point energy: 173.7 kcal/mol
Entropy at 298.15 K (vibrations below 60 cm^-1 counted as 60): 602.6 J/(mol K)
Rotational constants (GHz): 0.648, 0.100, 0.091